Distorted molecules, calculated positions (bohr) and forces (hartree/bohr, ±0.00018). Atoms in the order of the SMILES, hydrogens last

C=CCCC(=O)OC(=O)Cc1ccc(OC)cc1:

Energy above the relaxed shape: 0.2936 hartree

34
positions, forces
C 5.614 0.737 -4.074 0.1022 -0.0457 0.0192
C 3.290 0.215 -3.844 -0.1186 0.0402 -0.0019
C 1.817 -1.713 -2.493 0.0508 -0.0566 0.0503
C 3.887 -3.850 -1.245 -0.0693 0.0438 -0.0104
C 2.342 -5.785 0.225 0.0674 -0.1057 -0.0534
O 2.581 -8.129 -0.305 -0.0164 0.0813 0.0139
O 0.811 -5.209 2.094 0.0047 0.0673 0.0491
C 1.736 -3.128 3.919 0.0633 -0.0310 0.0479
O 4.081 -2.780 4.430 -0.1244 -0.0129 -0.0396
C -0.734 -2.160 5.583 0.2279 0.2324 -0.0784
C -1.422 0.095 3.630 -0.1113 -0.1528 0.0283
C -3.647 -0.379 2.121 0.0520 0.0752 -0.0250
C -4.162 1.597 0.146 -0.1835 -0.2674 0.0416
C -3.025 3.638 0.113 0.0135 0.1319 -0.0632
O -3.813 5.496 -1.662 0.1171 0.0152 0.0719
C -5.743 5.203 -3.184 -0.0958 -0.0581 0.0338
C -1.015 3.842 1.653 0.0986 0.0865 -0.0057
C 0.031 2.022 3.263 -0.0634 0.0742 -0.0699
H 7.051 -0.636 -3.226 -0.0161 0.0234 -0.0135
H 6.374 2.177 -5.218 0.0028 0.0179 -0.0070
H 1.983 1.705 -4.593 0.0093 -0.0134 -0.0022
H 0.491 -2.730 -3.604 -0.0070 -0.0078 -0.0203
H 0.701 -1.247 -0.809 0.0049 0.0206 -0.0072
H 5.113 -4.355 -2.727 0.0016 -0.0342 -0.0195
H 5.136 -2.715 -0.199 0.0070 0.0136 0.0320
H 0.341 -1.276 7.257 -0.0277 -0.0197 -0.0197
H -1.665 -3.541 5.815 -0.1439 -0.1810 0.0327
H -4.676 -2.089 2.239 -0.0099 -0.0097 0.0012
H -6.388 0.732 -0.786 0.0753 0.0440 0.0147
H -5.843 6.813 -4.271 -0.0065 0.0338 -0.0269
H -7.532 5.107 -1.744 0.0239 -0.0006 -0.0460
H -5.700 3.467 -4.354 -0.0014 0.0074 0.0040
H 0.128 5.678 1.193 -0.0181 -0.0342 0.0171
H 1.541 2.289 4.262 0.0906 0.0220 0.0520

C=C(CO/C=C/Br)[Si](C)(C)C:

Energy above the relaxed shape: 0.1717 hartree

26
positions, forces
C -0.232 4.403 1.612 0.1066 -0.1243 0.1904
C -0.057 2.094 0.714 -0.0155 0.0153 -0.0244
C -1.252 1.982 -1.795 -0.0652 0.0072 -0.0118
O 0.179 0.362 -3.246 -0.0124 -0.0149 -0.0804
C -0.809 -0.030 -5.973 0.0396 0.0077 0.1211
C -3.026 0.810 -6.472 0.0274 -0.0482 -0.1134
Br -3.843 0.184 -10.136 -0.0017 0.0057 0.0274
Si 0.932 -0.936 2.091 0.1319 0.0946 0.0696
C 1.461 -0.212 5.732 -0.0114 -0.0495 -0.0237
C -1.073 -3.260 1.819 -0.1968 -0.0753 -0.0531
C 4.114 -2.180 0.890 0.0029 0.0426 0.0124
H -0.758 5.897 0.929 -0.0628 0.1558 -0.0901
H 0.629 4.870 3.825 -0.0264 -0.0176 -0.0622
H -1.837 3.850 -2.719 0.0271 -0.0148 0.0080
H -3.300 1.315 -1.471 0.0229 -0.0099 -0.0053
H 0.489 -1.265 -6.775 0.0142 -0.0125 -0.0237
H -4.245 1.866 -5.592 -0.0625 0.0539 0.0482
H -0.329 0.199 6.576 -0.0116 0.0111 0.0073
H 2.084 -1.960 6.741 -0.0039 0.0062 -0.0119
H 2.857 1.108 6.221 0.0156 0.0258 0.0010
H -1.944 -3.676 -0.255 0.0340 0.0023 0.0429
H -3.189 -2.786 2.645 0.0507 -0.0006 -0.0106
H -0.743 -4.931 2.837 0.0135 -0.0261 0.0052
H 3.647 -2.299 -1.057 0.0025 -0.0204 -0.0233
H 4.675 -3.922 1.874 -0.0012 0.0066 -0.0104
H 5.663 -0.684 0.852 -0.0176 -0.0208 0.0107

O=C(Br)/C=C\[C@@H](O)S:

Energy above the relaxed shape: 0.0146 hartree

13
positions, forces
O 0.470 -3.182 -2.869 -0.0216 0.0222 -0.0980
C 0.995 -3.740 -0.873 0.0193 -0.0087 0.1188
Br 1.944 -7.236 0.071 0.0009 -0.0006 -0.0024
C 0.951 -2.068 1.485 0.0307 -0.0697 0.0138
C 0.027 0.209 1.478 -0.0194 0.0400 0.0150
C -1.158 1.648 -0.617 0.0221 -0.0255 -0.0256
O -3.014 3.139 0.346 -0.0063 0.0048 0.0271
S 1.378 3.309 -2.365 -0.0043 0.0093 0.0131
H 1.718 -2.975 3.303 -0.0128 0.0167 -0.0347
H 0.001 1.234 3.267 0.0011 -0.0008 -0.0035
H -1.864 0.355 -2.072 0.0002 0.0013 0.0020
H -3.553 4.243 -0.931 -0.0095 0.0160 -0.0168
H 2.011 4.768 -0.345 -0.0003 -0.0049 -0.0088

COc1ccc(/C=C/C=C\C=C/F)cc1:

Energy above the relaxed shape: 0.0216 hartree

28
positions, forces
C -8.051 -1.658 6.787 0.0040 -0.0099 0.0381
O -7.224 -2.361 4.431 0.0015 -0.0165 -0.0308
C -4.991 -1.454 3.584 -0.0031 0.0069 0.0059
C -4.160 -2.170 1.202 -0.0278 -0.0320 -0.0408
C -1.931 -1.245 0.146 -0.0370 -0.0078 0.0280
C -0.474 0.419 1.541 0.0421 -0.0013 -0.0389
C 1.980 1.382 0.534 -0.0390 0.0009 0.0348
C 2.900 0.955 -1.708 0.0482 0.0037 -0.0567
C 5.332 2.110 -2.574 -0.0163 -0.0239 -0.0093
C 6.560 1.693 -4.812 -0.0409 -0.0013 0.0287
C 5.572 0.159 -6.850 0.0148 0.0152 0.0255
C 6.804 -0.044 -8.987 -0.0045 -0.0165 -0.0370
F 8.967 1.155 -9.500 0.0005 0.0009 0.0030
C -1.247 1.084 3.862 -0.0220 0.0112 0.0420
C -3.541 0.225 4.917 0.0250 0.0101 0.0085
H -6.648 -2.231 8.288 -0.0139 0.0047 -0.0120
H -9.844 -2.658 7.140 0.0092 0.0061 -0.0026
H -8.323 0.360 6.927 -0.0031 0.0078 0.0007
H -5.501 -3.513 0.070 0.0303 0.0267 0.0219
H -1.492 -1.802 -1.692 0.0102 -0.0074 -0.0253
H 2.987 2.648 1.739 0.0061 0.0066 0.0098
H 2.035 -0.238 -3.111 -0.0082 -0.0041 0.0024
H 6.205 3.289 -1.206 0.0086 0.0111 0.0089
H 8.235 2.715 -5.081 0.0221 0.0085 -0.0073
H 3.877 -0.885 -6.612 -0.0108 -0.0065 -0.0010
H 6.101 -1.181 -10.557 0.0071 0.0047 0.0027
H -0.111 2.362 4.975 0.0015 0.0012 0.0014
H -3.962 0.809 6.823 -0.0046 0.0007 -0.0005